**Calculated vibrations (isolated molecules, harmonic)**

NCn1ncnc1Cc1cccnn1, C8H10N6:

Harmonic vibrations (cm^-1): 21, 39, 63, 95, 138, 194, 234, 282, 355, 373, 393, 444, 465, 498, 610, 641, 660, 695, 736, 758, 782, 825, 871, 875, 903, 911, 932, 962, 989, 1014, 1036, 1070, 1094, 1111, 1152, 1160, 1183, 1210, 1223, 1251, 1280, 1305, 1320, 1342, 1395, 1412, 1430, 1440, 1471, 1474, 1495, 1531, 1553, 1604, 1630, 1680, 3083, 3096, 3142, 3155, 3195, 3204, 3218, 3269, 3492, 3600
Zero-point energy: 120.2 kcal/mol
Entropy at 298.15 K (vibrations below 60 cm^-1 counted as 60): 451.7 J/(mol K)
Rotational constants (GHz): 1.239, 0.523, 0.423

NCn1nnnc1Sc1snnc1S(=O)(=O)c1nnno1, C5H4N10O3S3:

Harmonic vibrations (cm^-1): 22, 39, 44, 54, 60, 90, 95, 136, 146, 152, 161, 176, 218, 229, 256, 302, 323, 331, 346, 361, 416, 433, 465, 499, 506, 554, 567, 589, 604, 626, 674, 680, 702, 721, 730, 733, 810, 870, 907, 938, 944, 1008, 1025, 1048, 1071, 1083, 1122, 1180, 1197, 1199, 1257, 1262, 1294, 1310, 1328, 1396, 1411, 1430, 1434, 1445, 1446, 1474, 1501, 1525, 1684, 3095, 3157, 3526, 3613
Zero-point energy: 88.7 kcal/mol
Entropy at 298.15 K (vibrations below 60 cm^-1 counted as 60): 591.8 J/(mol K)
Rotational constants (GHz): 0.357, 0.272, 0.218